Heats of reaction (computed, gas phase, 298.15 K, ±0.7 kcal/mol):

reaction: type, ΔH (kcal/mol), Gibbs energy of reaction (kcal/mol), log10 K
- Fc1ccc(C2C3C(Cl)C23)cc1 + ClCl (chlorine) = Fc1ccc(C2C3C(Cl)C23)cc1Cl + Cl (hydrogen chloride): chlorination of the aromatic ring, -26.7, -26.1, 19.1
- Fc1ccc(C2C3C(Cl)C23)cc1 = Fc1ccc(C2C3=CC32)cc1 + Cl (hydrogen chloride): loss of hydrogen chloride, 45.2, 34.1, -25.0